**Electron affinities of radicals, calculated (isolated molecules, 298.15 K, machine-learned potential, ±0.4 kcal/mol)**

radical: anion, electron affinity (kcal/mol)
CSC(=O)CC[NH]: CSC(=O)CC[NH-], 26.9
CSC(=O)[CH]F: CSC(=O)[CH-]F, 46.8
CSC(=O)[CH]CN: CSC(=O)[CH-]CN, 49.1
CSC(=O)[CH]CO: CSC(=O)[CH-]CO, 52.6
CSC(=O)CC[O]: CSC(=O)CC[O-], 53.1
CSC(=O)[CH]CF: CSC(=O)[CH-]CF, 56.2